Electron affinities of radicals, calculated (isolated molecules, 298.15 K, ±0.02 eV)

radical,anion,electron affinity (eV)
Cc1nccc([S])n1,Cc1nccc([S-])n1,3.044